**Bonds broken and formed (calculated, gas phase, 298.15 K, bond dissociation enthalpies in kJ/mol, from a machine-learned potential, ±2 kJ/mol)**

O=CC1CC(F)C(=O)O1 + CCl (chloromethane) -> CC(=O)C1CC(F)C(=O)O1 + Cl (hydrogen chloride); broken C-H in O=CC1CC(F)C(=O)O1 381.2, C-Cl in CCl (chloromethane) 349.7; formed C-C in CC(=O)C1CC(F)C(=O)O1 367.8, H-Cl in Cl (hydrogen chloride) 431.1; ΔH 730.9 - 798.9 = -68.0 kJ/mol